Computed tautomeric equilibria (isolated molecules, 298.15 K, ±0.5 kcal/mol):

tautomer A	tautomer B	ΔH (A to B) (kcal/mol)	ΔG (A to B) (kcal/mol)
Nc1ccc(C=CCc2ccccc2)cc1	N=C1C=CC(=CCCc2ccccc2)C=C1	16.7	17.4
NCC(CC=O)C(=O)NCBr	NCC(CC=O)C(O)=NCBr	12.7	12.9
NCC(CC=O)C(=O)NCBr	NCC(C=CO)C(=O)NCBr	9.2	9.9
NCC(CC=O)C(=O)NCBr	NCC(CC=O)=C(O)NCBr	18.8	19.3
NCC(CC=O)C(=O)NCBr	NCC(C=CO)C(O)=NCBr	18.2	19.3
CC(=O)Oc1cc(N)cc(OC(C)=O)n1	C=C(O)Oc1cc(=N)cc(OC(=C)O)[nH]1	72.0	73.1
CC(=O)Oc1cc(N)cc(OC(C)=O)n1	CC(=O)Oc1cc(=N)cc(OC(C)=O)[nH]1	22.4	22.6
CC(=O)Oc1cc(N)cc(OC(C)=O)n1	C=C(O)Oc1cc(N)cc(OC(C)=O)n1	19.6	20.8
CC(=O)Oc1cc(N)cc(OC(C)=O)n1	C=C(O)Oc1cc(N)cc(OC(=C)O)n1	42.0	44.0
Sc1cc(C2CC2)no1	S=c1cc(C2CC2)[nH]o1	9.2	10.0
Sc1cc(C2CC2)no1	S=C1CC(C2CC2)=NO1	5.6	6.3